Conformers, calculated (isolated molecules, atoms numbered as in the SMILES, hydrogens last, ±0.004 eV)

CCO[C@H]1CCCC[C@H]1C#Cc1cnc(OC(=O)[C@@H]2CN2)nc1:

| conformer | shape | ΔE (eV) |
| --- | --- | --- |
| 1 | C1-C2-O3-C4 174°; C2-O3-C4-C5 75°; N14-C15-O16-C17 106°; C15-O16-C17-O18 -6°; O16-C17-C19-C20 -133°; O3 on C4 equatorial; C10 on C9 axial | 0.000 |
| 2 | C1-C2-O3-C4 174°; C2-O3-C4-C5 74°; N14-C15-O16-C17 -81°; C15-O16-C17-O18 -5°; O16-C17-C19-C20 -133°; O3 on C4 equatorial; C10 on C9 axial | 0.001 |
| 3 | C1-C2-O3-C4 84°; C2-O3-C4-C5 85°; N14-C15-O16-C17 -96°; C15-O16-C17-O18 1°; O16-C17-C19-C20 -133°; O3 on C4 equatorial; C10 on C9 axial | 0.040 |
| 4 | C1-C2-O3-C4 83°; C2-O3-C4-C5 96°; N14-C15-O16-C17 -87°; C15-O16-C17-O18 0°; O16-C17-C19-C20 44°; O3 on C4 axial; C10 on C9 equatorial | 0.067 |
| 5 | C1-C2-O3-C4 -60°; C2-O3-C4-C5 180°; N14-C15-O16-C17 -149°; C15-O16-C17-O18 -149°; O16-C17-C19-C20 -137°; O3 on C4 equatorial; C10 on C9 axial | 0.156 |

C#CC[C@H](O)CC(=C)C:

| conformer | shape | ΔE (eV) |
| --- | --- | --- |
| 1 | C2-C3-C4-O5 -174°; C3-C4-O5-H14 -164°; C3-C4-C6-C7 180°; C4-C6-C7-C8 -100° | 0.000 |
| 2 | C2-C3-C4-O5 -58°; C3-C4-O5-H14 53°; C3-C4-C6-C7 -63°; C4-C6-C7-C8 116° | 0.028 |
| 3 | C2-C3-C4-O5 60°; C3-C4-O5-H14 -56°; C3-C4-C6-C7 -60°; C4-C6-C7-C8 113° | 0.035 |
| 4 | C2-C3-C4-O5 -174°; C3-C4-O5-H14 -169°; C3-C4-C6-C7 -179°; C4-C6-C7-C8 15° | 0.050 |
| 5 | C2-C3-C4-O5 68°; C3-C4-O5-H14 -161°; C3-C4-C6-C7 180°; C4-C6-C7-C8 -102° | 0.056 |

CC(=O)O[C@H]1CC[C@@H](N(C)C)[C@H](Cl)C1:

| conformer | shape | ΔE (eV) |
| --- | --- | --- |
| 1 | C1-C2-O4-C5 179°; C2-O4-C5-C6 81°; C7-C8-N9-C10 -168°; O4 on C5 equatorial; N9 on C8 axial; Cl13 on C12 axial | 0.000 |
| 2 | C1-C2-O4-C5 180°; C2-O4-C5-C6 -64°; C7-C8-N9-C10 -165°; O4 on C5 equatorial; N9 on C8 axial; Cl13 on C12 axial | 0.119 |
| 3 | C1-C2-O4-C5 180°; C2-O4-C5-C6 81°; C7-C8-N9-C10 -83°; O4 on C5 equatorial; N9 on C8 axial; Cl13 on C12 axial | 0.170 |
| 4 | C1-C2-O4-C5 179°; C2-O4-C5-C6 79°; C7-C8-N9-C10 -43° | 0.185 |

NC(=O)c1cc(C=O)nc(CO)c1:

| conformer | shape | ΔE (eV) |
| --- | --- | --- |
| 1 | H14-N1-C2-O3 166°; N1-C2-C4-C5 -15°; C5-C6-C7-O8 1°; N9-C10-C11-O12 1°; C10-C11-O12-H20 -1°; hydrogen bond O12-H···N9 2.01 Å | 0.000 |
| 2 | H14-N1-C2-O3 9°; N1-C2-C4-C5 157°; C5-C6-C7-O8 -2°; N9-C10-C11-O12 -3°; C10-C11-O12-H20 3°; hydrogen bond O12-H···N9 2.00 Å | 0.055 |
| 3 | H14-N1-C2-O3 -165°; N1-C2-C4-C5 19°; C5-C6-C7-O8 -1°; N9-C10-C11-O12 -178°; C10-C11-O12-H20 -178° | 0.064 |
| 4 | H14-N1-C2-O3 -8°; N1-C2-C4-C5 -162°; C5-C6-C7-O8 1°; N9-C10-C11-O12 176°; C10-C11-O12-H20 178° | 0.073 |

C=CC[C@@H]1CC[C@H](C=O)CC1:

| conformer | shape | ΔE (eV) |
| --- | --- | --- |
| 1 | C1-C2-C3-C4 119°; C2-C3-C4-C5 -65°; C6-C7-C8-O9 -133°; C3 on C4 equatorial; C8 on C7 axial | 0.000 |
| 2 | C1-C2-C3-C4 -119°; C2-C3-C4-C5 -173°; C6-C7-C8-O9 -133°; C3 on C4 equatorial; C8 on C7 axial | 0.006 |
| 3 | C1-C2-C3-C4 -112°; C2-C3-C4-C5 -64°; C6-C7-C8-O9 -132°; C3 on C4 equatorial; C8 on C7 axial | 0.025 |
| 4 | C1-C2-C3-C4 -111°; C2-C3-C4-C5 -62°; C6-C7-C8-O9 -124°; C3 on C4 axial; C8 on C7 equatorial | 0.081 |
| 5 | C1-C2-C3-C4 9°; C2-C3-C4-C5 -165°; C6-C7-C8-O9 -122°; C3 on C4 axial; C8 on C7 equatorial | 0.109 |

C=CC[C@@H]1CC[C@@H](C=O)CC1:

| conformer | shape | ΔE (eV) |
| --- | --- | --- |
| 1 | C1-C2-C3-C4 -120°; C2-C3-C4-C5 -173°; C6-C7-C8-O9 1°; C3 on C4 equatorial; C8 on C7 equatorial | 0.000 |
| 2 | C1-C2-C3-C4 112°; C2-C3-C4-C5 -175°; C6-C7-C8-O9 1°; C3 on C4 equatorial; C8 on C7 equatorial | 0.025 |
| 3 | C1-C2-C3-C4 -116°; C2-C3-C4-C5 63°; C6-C7-C8-O9 124°; C3 on C4 equatorial; C8 on C7 equatorial | 0.035 |
| 4 | C1-C2-C3-C4 112°; C2-C3-C4-C5 -174°; C6-C7-C8-O9 -119°; C3 on C4 equatorial; C8 on C7 equatorial | 0.041 |
| 5 | C1-C2-C3-C4 11°; C2-C3-C4-C5 -167°; C6-C7-C8-O9 -120°; C3 on C4 equatorial; C8 on C7 equatorial | 0.070 |